**Reaction energies, computed (gas phase, 298.15 K, ±0.5 kcal/mol)**

| reaction | type | reaction enthalpy (kcal/mol) |
| --- | --- | --- |
| OC1COC(Br)C1 + Cl (hydrogen chloride) = OC1COC(Cl)C1 + Br (hydrogen bromide) | exchange of bromine for chlorine | 1.7 |